**Computed reaction thermochemistry (gas phase, 298.15 K, machine-learned potential, ±3 kJ/mol)**

reaction	type	heat of reaction (kJ/mol)	ΔG (kJ/mol)
O=CCNC(=O)OCBr + hydrogen peroxide, OO ⇌ O=C(O)CNC(=O)OCBr + water, O	oxidation of the C(=O)-H group with hydrogen peroxide	-370	-364